One bond to hydrogen stretched or pressed: computed positions (Å) and forces (eV/Å, ±0.009); atoms in the order of the SMILES, hydrogens last

molecule,bond,relaxed length (Å),length (Å),"force on H, away from its neighbour (eV/Å)",energy above the relaxed shape (eV)
F[C@H](CCc1ccccc1)c1ccncc1,C16–H30,1.08,0.95,6.75,0.38
C=CC[C@H]1CN1C=C,C3–H12,1.10,1.42,-4.38,0.97

## F[C@H](CCc1ccccc1)c1ccncc1

{"atoms": ["F", "C", "C", "C", "C", "C", "C", "C", "C", "C", "C", "C", "C", "N", "C", "C", "H", "H", "H", "H", "H", "H", "H", "H", "H", "H", "H", "H", "H", "H"],
 "positions": [[1.98, -1.21, -0.3], [0.88, -0.64, 0.34], [1.06, 0.87, 0.35], [1.14, 1.47, -1.05], [-0.14, 1.27, -1.83], [-0.24, 0.27, -2.79], [-1.43, 0.06, -3.48], [-2.54, 0.86, -3.21], [-2.45, 1.86, -2.25], [-1.25, 2.06, -1.56], [0.76, -1.2, 1.73], [-0.42, -1.03, 2.45], [-0.49, -1.52, 3.74], [0.51, -2.16, 4.35], [1.63, -2.32, 3.65], [1.81, -1.86, 2.35], [0.0, -0.91, -0.24], [1.98, 1.09, 0.91], [0.23, 1.31, 0.9], [1.97, 1.02, -1.59], [1.35, 2.54, -0.96], [0.62, -0.35, -3.01], [-1.5, -0.71, -4.23], [-3.47, 0.71, -3.75], [-3.3, 2.49, -2.03], [-1.18, 2.85, -0.82], [-1.27, -0.54, 2.01], [-1.4, -1.41, 4.32], [2.44, -2.84, 4.16], [2.63, -2.01, 1.89]],
 "forces": [[0.01, -0.02, 0.02], [-0.01, 0.02, 0.03], [0.0, -0.02, 0.01], [-0.02, 0.03, 0.01], [0.02, 0.01, 0.0], [0.0, 0.0, 0.0], [0.01, -0.01, -0.02], [-0.03, 0.0, -0.01], [0.04, -0.01, 0.01], [-0.03, -0.01, -0.01], [-0.12, 0.01, 0.07], [-0.01, 0.03, -0.02], [0.01, -0.01, -0.02], [0.0, -0.01, 0.03], [-0.08, 0.01, 0.03], [-5.63, 1.02, 3.1], [0.0, 0.0, -0.01], [0.0, 0.0, 0.0], [0.01, 0.0, -0.01], [0.01, -0.01, -0.01], [0.0, -0.01, 0.0], [0.0, 0.0, 0.0], [0.0, 0.0, 0.01], [0.01, 0.0, 0.02], [-0.02, 0.02, 0.0], [0.0, 0.01, 0.0], [0.0, -0.01, 0.01], [0.0, 0.0, 0.0], [-0.02, 0.01, -0.02], [5.83, -1.04, -3.23]]}

## C=CC[C@H]1CN1C=C

{"atoms": ["C", "C", "C", "C", "C", "N", "C", "C", "H", "H", "H", "H", "H", "H", "H", "H", "H", "H", "H"],
 "positions": [[-2.19, -0.3, 2.36], [-1.06, 0.03, 1.74], [-0.96, 1.06, 0.65], [-0.41, 0.46, -0.62], [0.44, 1.24, -1.54], [1.04, 0.25, -0.63], [1.45, -0.95, -1.27], [2.52, -1.63, -0.87], [-3.13, 0.18, 2.12], [-2.2, -1.06, 3.13], [-0.13, -0.46, 2.0], [-2.24, 1.62, 0.4], [-0.3, 1.87, 0.96], [-1.0, -0.33, -1.06], [0.41, 0.99, -2.59], [0.68, 2.27, -1.31], [0.85, -1.29, -2.12], [3.11, -1.28, -0.04], [2.81, -2.54, -1.37]],
 "forces": [[-0.01, -0.05, 0.05], [-0.41, 0.16, -0.08], [-3.05, 1.3, -0.65], [-0.32, 0.13, -0.1], [-0.01, 0.01, 0.01], [0.03, 0.05, 0.03], [-0.01, -0.01, 0.04], [0.02, 0.0, 0.01], [0.03, 0.01, -0.02], [0.02, 0.0, 0.0], [0.05, 0.03, -0.04], [3.95, -1.72, 0.77], [-0.25, 0.14, -0.05], [0.0, -0.01, 0.01], [0.0, 0.0, 0.01], [-0.01, -0.02, 0.0], [-0.01, 0.0, -0.01], [-0.01, -0.01, -0.01], [0.0, 0.01, 0.0]]}